A relaxed molecule, calculated positions (Å). Atoms in no particular order

{"atoms": ["H", "H", "Br", "F", "N", "C", "H", "H", "C", "H", "H", "C", "C", "H"],
 "positions": [[-0.009, -1.968, 0.025], [-2.115, 0.04, -1.015], [-2.497, -2.416, -1.434], [2.328, 0.091, -0.585], [0.236, 0.059, 0.451], [-0.246, 1.401, 0.196], [-1.27, 1.494, 0.553], [2.008, 0.635, 1.312], [-1.607, -0.884, -0.799], [-0.219, 1.649, -0.869], [1.845, -1.114, 0.943], [1.624, -0.103, 0.612], [-0.458, -0.995, -0.128], [0.379, 2.108, 0.737]]}

Bonds of each atom but hydrogen, with their lengths:
Br3: C9 1.882
F4: C12 1.402
N5: C6 1.449, C12 1.407, C13 1.388
C6: N5 1.449, H7 1.088, H10 1.094, H14 1.088
C9: H2 1.076, Br3 1.882, C13 1.335
C12: F4 1.402, N5 1.407, H8 1.087, H11 1.087
C13: H1 1.082, N5 1.388, C9 1.335

Double bond: C9=C13

C13=C9 E: N5 and Br3 on opposite sides

SMILES: CN(/C=C/Br)CF

Atoms in the order of the SMILES: C6, N5, C13, C9, Br3, C12, F4